Computed conformers (gas phase, atoms numbered as in the SMILES, hydrogens last, ±0.1 kcal/mol)

**CN[C@H]1CC[C@@H]2CCC[C@]2(CNc2nn[nH]n2)C1**

conformer,shape,energy above the lowest (kcal/mol)
1,C1-N2-C3-C4 71°; C9-C10-C11-N12 -68°; C10-C11-N12-C13 164°; C11-N12-C13-N14 161°; N2 on C3 equatorial; C7 on C6 equatorial; C9 on C10 axial; C11 on C10 equatorial,0.00
2,C1-N2-C3-C4 174°; C9-C10-C11-N12 -67°; C10-C11-N12-C13 -88°; C11-N12-C13-N14 -25°; N2 on C3 equatorial; C7 on C6 equatorial; C9 on C10 axial; C11 on C10 equatorial,0.81
3,C1-N2-C3-C4 75°; C9-C10-C11-N12 -66°; C10-C11-N12-C13 -112°; C11-N12-C13-N14 17°; N2 on C3 equatorial; C7 on C6 equatorial; C9 on C10 axial; C11 on C10 equatorial,0.98
4,C1-N2-C3-C4 -55°; C9-C10-C11-N12 173°; C10-C11-N12-C13 -117°; C11-N12-C13-N14 -163°; N2 on C3 equatorial; C7 on C6 equatorial; C9 on C10 axial; C11 on C10 equatorial,1.41

**CN[C@H]1CC[C@@H]2CCC[C@@]2(CNc2nn[nH]n2)C1**

conformer,shape,energy above the lowest (kcal/mol)
1,C1-N2-C3-C4 72°; C9-C10-C11-N12 68°; C10-C11-N12-C13 -116°; C11-N12-C13-N14 -161°; N2 on C3 equatorial; C7 on C6 equatorial; C9 on C10 equatorial; C11 on C10 axial,0.00
2,C1-N2-C3-C4 72°; C9-C10-C11-N12 63°; C10-C11-N12-C13 114°; C11-N12-C13-N14 -21°; N2 on C3 equatorial; C7 on C6 equatorial; C9 on C10 equatorial; C11 on C10 axial,0.01
3,C1-N2-C3-C4 74°; C9-C10-C11-N12 70°; C10-C11-N12-C13 136°; C11-N12-C13-N14 162°; N2 on C3 equatorial; C7 on C6 equatorial; C9 on C10 equatorial; C11 on C10 axial,0.09
4,C1-N2-C3-C4 166°; C9-C10-C11-N12 69°; C10-C11-N12-C13 -116°; C11-N12-C13-N14 20°; N2 on C3 equatorial; C7 on C6 equatorial; C9 on C10 equatorial; C11 on C10 axial,0.20
5,C1-N2-C3-C4 64°; C9-C10-C11-N12 71°; C10-C11-N12-C13 -167°; C11-N12-C13-N14 -162°; N2 on C3 equatorial; C7 on C6 equatorial; C9 on C10 equatorial; C11 on C10 axial,0.47

**CN[C@H]1CC[C@H]2CCC[C@H]21**

conformer,shape,energy above the lowest (kcal/mol)
1,C1-N2-C3-C4 170°,0.00
2,C1-N2-C3-C4 71°,0.45
3,C1-N2-C3-C4 62°,0.81
4,C1-N2-C3-C4 154°,2.32

**CN[C@H]1CC[C@@H]2CCC[C@H]21**

conformer,shape,energy above the lowest (kcal/mol)
1,C1-N2-C3-C4 158°,0.00
2,C1-N2-C3-C4 74°,0.07
3,C1-N2-C3-C4 71°,1.12
4,C1-N2-C3-C4 165°,1.14
5,C1-N2-C3-C4 -63°,3.48